# Calculated reaction enthalpies from bond strengths (isolated molecules, 298.15 K, bond dissociation enthalpies in kJ/mol, machine-learned potential, ±2 kJ/mol)

COC(=O)C1CCCCC1C=O + chloromethane (CCl) → CC1CCCCC1C=O + COC(=O)Cl
Broken: C-C in COC(=O)C1CCCCC1C=O 393.0, C-Cl in chloromethane (CCl) 349.7
Formed: C-C in CC1CCCCC1C=O 372.9, C-Cl in COC(=O)Cl 359.7
ΔH = 742.7 - 732.6 = 10.1 kJ/mol